## Computed bond dissociation enthalpy by substituent (isolated molecules, 298.15 K, machine-learned potential, ±0.02 eV)

| substituent | molecule | product | bond dissociation enthalpy (eV) |
| --- | --- | --- | --- |
| dihydroxyboryl | OB(O)c1cccc(CCl)c1 | OB(O)c1[c]c(CCl)ccc1 + [H] | 4.801 |
| tert-butyl | CC(C)(C)c1cccc(CCl)c1 | CC(C)(C)c1[c]c(CCl)ccc1 + [H] | 4.846 |
| cyclopropyl | ClCc1cccc(C2CC2)c1 | ClCc1[c]c(C2CC2)ccc1 + [H] | 4.880 |
| 4-methylphenyl | Cc1ccc(-c2cccc(CCl)c2)cc1 | Cc1ccc(-c2[c]c(CCl)ccc2)cc1 + [H] | 4.897 |
| 4-fluorophenyl | Fc1ccc(-c2cccc(CCl)c2)cc1 | Fc1ccc(-c2[c]c(CCl)ccc2)cc1 + [H] | 4.903 |
| benzyl | ClCc1cccc(Cc2ccccc2)c1 | ClCc1[c]c(Cc2ccccc2)ccc1 + [H] | 4.904 |
| 2-hydroxyethyl | OCCc1cccc(CCl)c1 | OCCc1[c]c(CCl)ccc1 + [H] | 4.905 |
| 2-thienyl | ClCc1cccc(-c2cccs2)c1 | ClCc1[c]c(-c2cccs2)ccc1 + [H] | 4.905 |
| carboxymethyl | O=C(O)Cc1cccc(CCl)c1 | O=C(O)Cc1[c]c(CCl)ccc1 + [H] | 4.912 |
| propargyl | C#CCc1cccc(CCl)c1 | C#CCc1[c]c(CCl)ccc1 + [H] | 4.915 |
| cyanomethyl | N#CCc1cccc(CCl)c1 | N#CCc1[c]c(CCl)ccc1 + [H] | 4.926 |
| hydroxymethyl | OCc1cccc(CCl)c1 | OCc1[c]c(CCl)ccc1 + [H] | 4.928 |
| hydroxy | Oc1cccc(CCl)c1 | Oc1[c]c(CCl)ccc1 + [H] | 4.937 |
| formyl | O=Cc1cccc(CCl)c1 | O=Cc1[c]c(CCl)ccc1 + [H] | 4.939 |
| phenoxy | ClCc1cccc(Oc2ccccc2)c1 | ClCc1[c]c(Oc2ccccc2)ccc1 + [H] | 4.940 |
| acetoxy | CC(=O)Oc1cccc(CCl)c1 | CC(=O)Oc1[c]c(CCl)ccc1 + [H] | 4.941 |
| difluoromethyl | FC(F)c1cccc(CCl)c1 | FC(F)c1[c]c(CCl)ccc1 + [H] | 4.944 |
| carboxy | O=C(O)c1cccc(CCl)c1 | O=C(O)c1[c]c(CCl)ccc1 + [H] | 4.955 |
| bromo | ClCc1cccc(Br)c1 | ClCc1[c]c(Br)ccc1 + [H] | 4.963 |
| nitro | O=[N+]([O-])c1cccc(CCl)c1 | O=[N+]([O-])c1[c]c(CCl)ccc1 + [H] | 5.027 |